Conformers, computed (gas phase, atoms numbered as in the SMILES, hydrogens last, machine-learned potential, ±0.004 eV)

CC(C)[C@H](Cl)Cc1ccco1:

conformer: shape | relative energy (eV)
1: C1-C2-C4-Cl5 -63°; C2-C4-C6-C7 -58°; C4-C6-C7-C8 116° | 0.000
2: C1-C2-C4-Cl5 -62°; C2-C4-C6-C7 -170°; C4-C6-C7-C8 -116° | 0.029
3: C1-C2-C4-Cl5 -180°; C2-C4-C6-C7 54°; C4-C6-C7-C8 86° | 0.046
4: C1-C2-C4-Cl5 69°; C2-C4-C6-C7 -171°; C4-C6-C7-C8 -117° | 0.050

C=C[C@]1(NOCCO)OC[C@H]2CC[C@H]21:

1: C1-C2-C3-N4 116°; C2-C3-N4-O5 -62°; C3-N4-O5-C6 139°; N4-O5-C6-C7 -63°; O5-C6-C7-O8 76° | 0.000
2: C1-C2-C3-N4 114°; C2-C3-N4-O5 -61°; C3-N4-O5-C6 117°; N4-O5-C6-C7 59°; O5-C6-C7-O8 -79° | 0.005
3: C1-C2-C3-N4 110°; C2-C3-N4-O5 -64°; C3-N4-O5-C6 123°; N4-O5-C6-C7 178°; O5-C6-C7-O8 -62° | 0.017
4: C1-C2-C3-N4 -132°; C2-C3-N4-O5 53°; C3-N4-O5-C6 117°; N4-O5-C6-C7 63°; O5-C6-C7-O8 -78° | 0.043
5: C1-C2-C3-N4 -127°; C2-C3-N4-O5 80°; C3-N4-O5-C6 -124°; N4-O5-C6-C7 -178°; O5-C6-C7-O8 63° | 0.063

C=C[C@]1(NOCCO)OC[C@@H]2CC[C@@H]21:

1: C1-C2-C3-N4 127°; C2-C3-N4-O5 -50°; C3-N4-O5-C6 -107°; N4-O5-C6-C7 -64°; O5-C6-C7-O8 75° | 0.000
2: C1-C2-C3-N4 -9°; C2-C3-N4-O5 66°; C3-N4-O5-C6 147°; N4-O5-C6-C7 -60°; O5-C6-C7-O8 77° | 0.046
3: C1-C2-C3-N4 -8°; C2-C3-N4-O5 65°; C3-N4-O5-C6 123°; N4-O5-C6-C7 -170°; O5-C6-C7-O8 62° | 0.068
4: C1-C2-C3-N4 -96°; C2-C3-N4-O5 60°; C3-N4-O5-C6 131°; N4-O5-C6-C7 177°; O5-C6-C7-O8 -63° | 0.077
5: C1-C2-C3-N4 -18°; C2-C3-N4-O5 -52°; C3-N4-O5-C6 -117°; N4-O5-C6-C7 167°; O5-C6-C7-O8 -65° | 0.087

C#CC(O)(O)Cc1ccc(F)cc1:

1: C2-C3-O4-H15 -60°; C2-C3-O5-H16 -172°; C2-C3-C6-C7 173°; C3-C6-C7-C8 -97° | 0.000
2: C2-C3-O4-H15 -178°; C2-C3-O5-H16 50°; C2-C3-C6-C7 56°; C3-C6-C7-C8 -101° | 0.058
3: C2-C3-O4-H15 -52°; C2-C3-O5-H16 175°; C2-C3-C6-C7 58°; C3-C6-C7-C8 86° | 0.081
4: C2-C3-O4-H15 -44°; C2-C3-O5-H16 45°; C2-C3-C6-C7 -180°; C3-C6-C7-C8 -90° | 0.117
5: C2-C3-O4-H15 -53°; C2-C3-O5-H16 -174°; C2-C3-C6-C7 72°; C3-C6-C7-C8 -20° | 0.160

C#CCC[C@H](O)[C@@H](O)C=C:

1: C2-C3-C4-C5 -178°; C3-C4-C5-O6 -59°; C4-C5-O6-H17 -169°; C4-C5-C7-O8 175°; C5-C7-O8-H19 -178°; hydrogen bond O6-H···O8 2.15 Å | 0.000
2: C2-C3-C4-C5 -175°; C3-C4-C5-O6 61°; C4-C5-O6-H17 -172°; C4-C5-C7-O8 179°; C5-C7-O8-H19 -177°; hydrogen bond O6-H···O8 2.19 Å | 0.032
3: C2-C3-C4-C5 -58°; C3-C4-C5-O6 75°; C4-C5-O6-H17 -48°; C4-C5-C7-O8 179°; C5-C7-O8-H19 -40°; hydrogen bond O8-H···O6 2.14 Å | 0.040
4: C2-C3-C4-C5 -176°; C3-C4-C5-O6 63°; C4-C5-O6-H17 -174°; C4-C5-C7-O8 -179°; C5-C7-O8-H19 -173°; hydrogen bond O6-H···O8 2.22 Å | 0.052
5: C2-C3-C4-C5 -67°; C3-C4-C5-O6 -66°; C4-C5-O6-H17 -162°; C4-C5-C7-O8 165°; C5-C7-O8-H19 85°; hydrogen bond O6-H···O8 2.11 Å | 0.057